Vibrations, calculated (isolated molecules, harmonic)

CN[C@]12OCC[C@@]1(/N=N/c1noc(C(F)(F)F)n1)N2C(=O)OC, C10H11F3N6O4:

Harmonic vibrations (cm^-1): 10, 16, 33, 45, 65, 79, 86, 95, 120, 133, 146, 159, 166, 182, 191, 200, 232, 259, 285, 304, 329, 341, 368, 382, 406, 432, 472, 502, 551, 558, 599, 606, 622, 684, 704, 739, 748, 755, 770, 787, 798, 820, 837, 880, 901, 949, 955, 985, 1006, 1031, 1040, 1072, 1079, 1106, 1139, 1163, 1182, 1188, 1191, 1219, 1224, 1230, 1251, 1261, 1264, 1300, 1327, 1354, 1360, 1398, 1403, 1419, 1469, 1482, 1493, 1497, 1498, 1510, 1514, 1530, 1535, 1542, 1551, 1662, 1806, 2999, 3060, 3067, 3082, 3112, 3130, 3143, 3151, 3156, 3183, 3584
Zero-point energy: 150.5 kcal/mol
Entropy at 298.15 K (vibrations below 60 cm^-1 counted as 60): 640.7 J/(mol K)
Rotational constants (GHz): 0.509, 0.112, 0.106

CC(C)(C)NC(N)=O, C5H12N2O:

Harmonic vibrations (cm^-1): 83, 113, 191, 220, 264, 286, 322, 338, 348, 360, 418, 437, 464, 511, 580, 662, 786, 802, 930, 940, 949, 968, 1052, 1060, 1079, 1125, 1253, 1272, 1285, 1350, 1400, 1402, 1427, 1479, 1496, 1498, 1501, 1512, 1532, 1552, 1637, 1776, 3028, 3036, 3042, 3103, 3108, 3114, 3127, 3144, 3152, 3579, 3620, 3693
Zero-point energy: 110.7 kcal/mol
Entropy at 298.15 K (vibrations below 60 cm^-1 counted as 60): 389.5 J/(mol K)
Rotational constants (GHz): 3.399, 1.401, 1.269

NCCC(=O)C1CC1, C6H11NO:

Harmonic vibrations (cm^-1): 45, 73, 144, 192, 260, 291, 311, 335, 452, 576, 647, 769, 814, 840, 856, 890, 899, 922, 959, 1052, 1066, 1094, 1096, 1114, 1125, 1130, 1203, 1216, 1225, 1232, 1353, 1377, 1428, 1439, 1446, 1461, 1500, 1508, 1657, 1751, 3006, 3029, 3075, 3085, 3152, 3155, 3190, 3246, 3259, 3508, 3594
Zero-point energy: 104.4 kcal/mol
Entropy at 298.15 K (vibrations below 60 cm^-1 counted as 60): 382.4 J/(mol K)
Rotational constants (GHz): 5.298, 1.080, 1.026

CS[C@H]1CCC[C@H](C(=O)N[C@@]2(Br)NCCC[C@@H]2C(F)F)C1, C14H23BrF2N2OS:

Harmonic vibrations (cm^-1): 13, 21, 36, 45, 51, 65, 76, 112, 128, 150, 152, 169, 192, 206, 211, 225, 240, 263, 272, 288, 302, 339, 352, 362, 379, 393, 450, 478, 483, 514, 531, 552, 581, 628, 698, 730, 742, 751, 765, 788, 806, 834, 840, 870, 874, 880, 908, 914, 926, 944, 974, 976, 981, 984, 1032, 1052, 1055, 1063, 1071, 1085, 1110, 1111, 1118, 1128, 1134, 1157, 1176, 1187, 1200, 1230, 1230, 1236, 1281, 1299, 1302, 1310, 1314, 1324, 1339, 1354, 1357, 1362, 1373, 1376, 1384, 1394, 1396, 1406, 1420, 1423, 1434, 1474, 1484, 1489, 1492, 1492, 1495, 1498, 1507, 1512, 1520, 1538, 1755, 2982, 3018, 3022, 3031, 3040, 3040, 3043, 3044, 3049, 3052, 3065, 3079, 3082, 3085, 3096, 3102, 3105, 3130, 3132, 3145, 3146, 3533, 3597
Zero-point energy: 232.4 kcal/mol
Entropy at 298.15 K (vibrations below 60 cm^-1 counted as 60): 649.5 J/(mol K)
Rotational constants (GHz): 0.404, 0.116, 0.113

CS[C@H](C[S@](C)=O)OC(C)=O, C6H12O3S2:

Harmonic vibrations (cm^-1): 41, 53, 59, 75, 94, 104, 123, 169, 185, 215, 238, 242, 254, 346, 350, 392, 466, 500, 603, 663, 696, 701, 728, 736, 903, 920, 947, 971, 994, 996, 1010, 1054, 1072, 1090, 1113, 1163, 1247, 1266, 1326, 1331, 1348, 1364, 1411, 1449, 1457, 1474, 1476, 1480, 1488, 1503, 1807, 3042, 3046, 3054, 3066, 3110, 3122, 3142, 3147, 3150, 3159, 3166, 3182
Zero-point energy: 113.1 kcal/mol
Entropy at 298.15 K (vibrations below 60 cm^-1 counted as 60): 504.8 J/(mol K)
Rotational constants (GHz): 1.333, 0.499, 0.422

C(#C[C@H]1N[C@H]2CCOC[C@@H]2N1)c1ncccc1CNc1nn[nH]n1, C15H18N8O:

Harmonic vibrations (cm^-1): 31, 44, 48, 59, 74, 84, 93, 126, 140, 159, 165, 206, 229, 264, 272, 316, 338, 351, 360, 365, 376, 428, 447, 482, 497, 519, 532, 542, 574, 577, 595, 600, 617, 627, 676, 706, 718, 774, 786, 802, 813, 829, 850, 873, 889, 917, 920, 955, 968, 976, 992, 1001, 1008, 1028, 1039, 1066, 1066, 1078, 1085, 1115, 1124, 1129, 1140, 1165, 1174, 1185, 1193, 1197, 1200, 1206, 1244, 1257, 1260, 1264, 1278, 1298, 1306, 1308, 1332, 1334, 1343, 1356, 1367, 1378, 1402, 1408, 1420, 1433, 1448, 1459, 1468, 1478, 1491, 1492, 1505, 1516, 1523, 1538, 1609, 1612, 1635, 2284, 2963, 3001, 3013, 3026, 3041, 3046, 3048, 3089, 3101, 3117, 3121, 3178, 3186, 3212, 3525, 3562, 3568, 3596
Zero-point energy: 214.7 kcal/mol
Entropy at 298.15 K (vibrations below 60 cm^-1 counted as 60): 605.6 J/(mol K)
Rotational constants (GHz): 0.440, 0.163, 0.132